Calculated positions (Å), a relaxed molecule. Atoms in no particular order

atom	x (Å)	y (Å)	z (Å)
C1	1.560	-0.337	0.808
H2	0.864	1.538	0.119
C3	-1.006	-1.437	-1.115
C4	0.817	1.498	2.271
H5	-0.720	-2.264	-0.483
O6	2.746	0.019	0.279
C7	-1.613	-0.341	-3.065
H8	-1.028	-0.437	1.457
C9	-1.294	-1.543	-2.504
C10	-0.832	0.355	0.735
H11	-1.267	-2.468	-3.059
H12	0.173	2.371	2.358
S13	-1.569	0.919	-1.908
H14	1.849	1.820	2.397
H15	-1.498	1.187	0.970
H16	0.569	0.805	3.075
C17	0.611	0.831	0.910
H18	-1.879	-0.130	-4.087
C19	-1.115	-0.157	-0.643
O20	1.330	-1.457	1.189
H21	3.299	-0.772	0.292

Bonds of each atom but hydrogen, with their lengths:
C1: O6 1.347, C17 1.508, O20 1.205
C3: H5 1.079, C9 1.422, C19 1.369
C4: H12 1.088, H14 1.088, H16 1.090, C17 1.530
O6: C1 1.347, H21 0.965
C7: C9 1.364, S13 1.711, H18 1.077
C9: C3 1.422, C7 1.364, H11 1.079
C10: H8 1.089, H15 1.091, C17 1.530, C19 1.497
S13: C7 1.711, C19 1.722
C17: C1 1.508, H2 1.091, C4 1.530, C10 1.530
C19: C3 1.369, C10 1.497, S13 1.722
O20: C1 1.205

Double bond: C1=O20
Aromatic bonds: C3:C9, C3:C19, C7:C9, C7:S13, S13:C19

C17 [C@H]: H2, C10, C1 anticlockwise seen from C4

SMILES: C[C@H](Cc1cccs1)C(=O)O

Atoms in the order of the SMILES: C4, C17, C10, C19, C3, C9, C7, S13, C1, O20, O6